Enthalpies of isomers (computed, gas phase, 298.15 K):

C12H16O3S (±3 kJ/mol):

| isomer | enthalpy above the lowest of these (kJ/mol) |
| --- | --- |
| COC(=O)CC(C)(C)c1sccc1C(C)=O | 0 |
| COc1ccc(C[C@@H](OC(C)=O)SC)cc1 | 27 |
| CS(=O)(=O)[C@@H]1CO[C@H](Cc2ccccc2)C1 | 56 |
| CS(=O)(=O)[C@@H]1C[C@H](Cc2ccccc2)CO1 | 66 |
| Cc1ccc([C@@H](O)CC(=O)C[S@@](C)=O)cc1 | 79 |
| CC(C)[C@@H]1COCO[C@H]1C(=O)c1ccsc1 | 96 |
| CC(=O)[C@@H]1CCC[C@H](COc2cccs2)O1 | 110 |
| COCCC(=S)OCc1ccc(OC)cc1 | 159 |

C6H19PSi2 (±1.7 kJ/mol):

| isomer | enthalpy above the lowest of these (kJ/mol) |
| --- | --- |
| CP(C)[SiH2]C[Si](C)(C)C | 0 |
| CP(C)C[SiH2][Si](C)(C)C | 43 |

C4H5ClO (±0.7 kJ/mol):

| isomer | enthalpy above the lowest of these (kJ/mol) |
| --- | --- |
| C=C[C@@H]1O[C@H]1Cl | 0 |
| C=C[C@@H]1O[C@@H]1Cl | 0 |

C6H12N2O3Si (±0.9 kJ/mol):

| isomer | enthalpy above the lowest of these (kJ/mol) |
| --- | --- |
| C[Si](C)(C)[C@@H]1NC(=O)[C@H]1[N+](=O)[O-] | 0 |
| C[Si](C)(C)[C@@H]1NC(=O)[C@@H]1[N+](=O)[O-] | 4 |

C13H23N4OPS (±1.3 kJ/mol):

| isomer | enthalpy above the lowest of these (kJ/mol) |
| --- | --- |
| CP(C)c1ncc([C@@H](CO)S[C@H]2CCCNCN2)cn1 | 0 |
| CP(C)c1ncc([C@@H](CO)S[C@@H]2CCCNCN2)cn1 | 4 |

C9H16O2 (±2 kJ/mol):

| isomer | enthalpy above the lowest of these (kJ/mol) |
| --- | --- |
| CCC[C@@H](CCC=O)C(C)=O | 0 |
| OCC[C@@H]1CC[C@@H]2CCO[C@H]12 | 7 |
| CC[C@@H](CC1CC1)OC(C)=O | 11 |
| C1CC[C@@H]2OCCC[C@H]2OC1 | 34 |
| C=C[C@@H](O)O/C=C/C(C)(C)C | 106 |
| COCCO/C=C/C1CCC1 | 211 |

C5H10BrNO (±0.8 kJ/mol):

| isomer | enthalpy above the lowest of these (kJ/mol) |
| --- | --- |
| C/N=C(\Br)CCOC | 0 |
| C/N=C(/Br)CCOC | 22 |

C15H31N3 (±1.2 kJ/mol):

| isomer | enthalpy above the lowest of these (kJ/mol) |
| --- | --- |
| C[C@@H]([C@@H]1CCCCCNC1)[C@@H]1CCNCCCN1 | 0 |
| C[C@@H]([C@H]1CCCCCNC1)[C@@H]1CCNCCCN1 | 3 |
| C[C@@H]([C@@H]1CCCCCNC1)[C@H]1CCNCCCN1 | 5 |
| C[C@@H]([C@H]1CCCCCNC1)[C@H]1CCNCCCN1 | 5 |